## Calculated effects of one substituent (gas phase, 298.15 K, ±0.5 kcal/mol)

### Bond dissociation enthalpy

| substituent | molecule | product | bond dissociation enthalpy (kcal/mol) |
| --- | --- | --- | --- |
| dimethylamino | CN(C)c1cc(C(F)(F)F)ccn1 | CN(C)c1[c]c(C(F)(F)F)ccn1 + [H] | 112.6 |
| phenyl | FC(F)(F)c1ccnc(-c2ccccc2)c1 | FC(F)(F)c1[c]c(-c2ccccc2)ncc1 + [H] | 113.1 |
| ethyl | CCc1cc(C(F)(F)F)ccn1 | CCc1[c]c(C(F)(F)F)ccn1 + [H] | 114.1 |
| amino | Nc1cc(C(F)(F)F)ccn1 | Nc1[c]c(C(F)(F)F)ccn1 + [H] | 114.4 |
| ethynyl | C#Cc1cc(C(F)(F)F)ccn1 | C#Cc1[c]c(C(F)(F)F)ccn1 + [H] | 115.4 |
| chloro | FC(F)(F)c1ccnc(Cl)c1 | FC(F)(F)c1[c]c(Cl)ncc1 + [H] | 116.0 |
| acetyl | CC(=O)c1cc(C(F)(F)F)ccn1 | CC(=O)c1[c]c(C(F)(F)F)ccn1 + [H] | 116.6 |
| nitro | O=[N+]([O-])c1cc(C(F)(F)F)ccn1 | O=[N+]([O-])c1[c]c(C(F)(F)F)ccn1 + [H] | 116.9 |

### Deprotonation enthalpy

| substituent | molecule | product | deprotonation enthalpy (kcal/mol) |
| --- | --- | --- | --- |
| carboxy | CC(=O)CC(=O)CC(=O)O | CC(=O)[CH-]C(=O)CC(=O)O | 322.2 |
| hydroxymethyl | CC(=O)CC(=O)CCO | CC(=O)[CH-]C(=O)CCO | 333.6 |
| acetoxy | CC(=O)CC(=O)COC(C)=O | CC(=O)[CH-]C(=O)COC(C)=O | 335.0 |
| phenyl | CC(=O)CC(=O)Cc1ccccc1 | CC(=O)[CH-]C(=O)Cc1ccccc1 | 336.7 |
| ethynyl | C#CCC(=O)CC(C)=O | C#CCC(=O)[CH-]C(C)=O | 337.2 |
| methylthio | CSCC(=O)CC(C)=O | CSCC(=O)[CH-]C(C)=O | 337.8 |
| benzyl | CC(=O)CC(=O)CCc1ccccc1 | CC(=O)[CH-]C(=O)CCc1ccccc1 | 337.9 |
| cyclopropyl | CC(=O)CC(=O)CC1CC1 | CC(=O)[CH-]C(=O)CC1CC1 | 339.7 |

### Proton affinity

| substituent | molecule | product | proton affinity (kcal/mol) |
| --- | --- | --- | --- |
| fluoro | O=C(OCO)C(O)F | O=C([OH+]CO)C(O)F | 171.2 |
| bromo | O=C(OCO)C(O)Br | O=C([OH+]CO)C(O)Br | 174.1 |
| hydroxy | O=C(OCO)C(O)O | O=C([OH+]CO)C(O)O | 177.9 |
| methoxy | COC(O)C(=O)OCO | COC(O)C(=O)[OH+]CO | 178.9 |
| ethynyl | C#CC(O)C(=O)OCO | C#CC(O)C(=O)[OH+]CO | 179.7 |
| vinyl | C=CC(O)C(=O)OCO | C=CC(O)C(=O)[OH+]CO | 181.5 |
| methoxycarbonyl | COC(=O)C(O)C(=O)OCO | COC(=O)C(O)C(=O)[OH+]CO | 183.0 |
| benzyl | O=C(OCO)C(O)Cc1ccccc1 | O=C([OH+]CO)C(O)Cc1ccccc1 | 189.6 |